Conformers (computed, isolated molecules, atoms numbered as in the SMILES, hydrogens last, machine-learned potential, ±0.004 eV):

O=C1O[C@H](c2ccccc2)C[C@H]1[N+](=O)[O-]:

| conformer | shape | energy above the lowest (eV) |
| --- | --- | --- |
| 1 | O3-C4-C5-C6 145°; C11-C12-N13-O14 47° | 0.000 |
| 2 | O3-C4-C5-C6 176°; C11-C12-N13-O14 46° | 0.017 |

CC(=O)C/C=N/C(=O)C[SiH3]:

| conformer | shape | energy above the lowest (eV) |
| --- | --- | --- |
| 1 | C1-C2-C4-C5 175°; C2-C4-C5-N6 -120°; C5-N6-C7-O8 54°; N6-C7-C9-Si10 -81° | 0.000 |
| 2 | C1-C2-C4-C5 -171°; C2-C4-C5-N6 121°; C5-N6-C7-O8 -52°; N6-C7-C9-Si10 -79° | 0.009 |
| 3 | C1-C2-C4-C5 90°; C2-C4-C5-N6 -105°; C5-N6-C7-O8 47°; N6-C7-C9-Si10 76° | 0.025 |
| 4 | C1-C2-C4-C5 49°; C2-C4-C5-N6 -111°; C5-N6-C7-O8 -52°; N6-C7-C9-Si10 80° | 0.026 |

CC(=O)C/C=N\C(=O)C[SiH3]:

| conformer | shape | energy above the lowest (eV) |
| --- | --- | --- |
| 1 | C1-C2-C4-C5 -104°; C2-C4-C5-N6 113°; C5-N6-C7-O8 -68°; N6-C7-C9-Si10 77° | 0.000 |
| 2 | C1-C2-C4-C5 148°; C2-C4-C5-N6 -42°; C5-N6-C7-O8 -57°; N6-C7-C9-Si10 77° | 0.002 |
| 3 | C1-C2-C4-C5 149°; C2-C4-C5-N6 -43°; C5-N6-C7-O8 -59°; N6-C7-C9-Si10 -167° | 0.023 |
| 4 | C1-C2-C4-C5 -177°; C2-C4-C5-N6 -140°; C5-N6-C7-O8 -64°; N6-C7-C9-Si10 81° | 0.045 |